## Computed enthalpies of isomers (gas phase, 298.15 K)

### C8H17NOS (±0.2 kcal/mol)

| isomer | relative enthalpy (kcal/mol) |
| --- | --- |
| C[S@@](=O)C[C@@H](CN)C1CCC1 | 1.3 |
| C[S@@](=O)C[C@H](CN)C1CCC1 | 0.0 |

### C9H15BrClNO3S2 (±0.3 kcal/mol)

| isomer | relative enthalpy (kcal/mol) |
| --- | --- |
| CS[C@@H]1C[C@@](Br)(C(C)=O)C[C@H](Cl)[C@H]1S(N)(=O)=O | 2.8 |
| CS[C@@H]1C[C@@](Br)(C(C)=O)C[C@@H](Cl)[C@@H]1S(N)(=O)=O | 2.7 |
| CS[C@@H]1C[C@@](Br)(C(C)=O)C[C@H](Cl)[C@@H]1S(N)(=O)=O | 3.9 |
| CS[C@@H]1C[C@@](Br)(C(C)=O)C[C@@H](Cl)[C@H]1S(N)(=O)=O | 0.0 |

### C6H9BrO2 (±0.19 kcal/mol)

| isomer | relative enthalpy (kcal/mol) |
| --- | --- |
| Br[C@@H](C[C@@H]1CO1)[C@@H]1CO1 | 1.1 |
| Br[C@@H](C[C@H]1CO1)[C@H]1CO1 | 0.0 |
| Br[C@@H](C[C@@H]1CO1)[C@H]1CO1 | 0.6 |
| Br[C@@H](C[C@H]1CO1)[C@@H]1CO1 | 1.0 |

### C8H19N5O2 (±0.2 kcal/mol)

| isomer | relative enthalpy (kcal/mol) |
| --- | --- |
| CN(CNO)[C@@H]1CCCN[C@H](/C=N/O)N1 | 1.3 |
| CN(CNO)[C@@H]1CCCN[C@@H](/C=N/O)N1 | 0.0 |
| CN(CNO)[C@@H]1CCCN[C@H](/C=N\O)N1 | 3.4 |
| CN(CNO)[C@@H]1CCCN[C@@H](/C=N\O)N1 | 0.6 |

### C4H10N2O (±0.17 kcal/mol)

| isomer | relative enthalpy (kcal/mol) |
| --- | --- |
| CO/C=N\CCN | 4.1 |
| CO/C=N/CCN | 0.0 |

### C6H12O5S (±0.2 kcal/mol)

| isomer | relative enthalpy (kcal/mol) |
| --- | --- |
| CO[C@@](O)(C[C@@H]1CO1)S(C)(=O)=O | 0.0 |
| CO[C@@](O)(C[C@H]1CO1)S(C)(=O)=O | 0.2 |

### C18H27N (±0.3 kcal/mol)

| isomer | relative enthalpy (kcal/mol) |
| --- | --- |
| CN(c1ccccc1)[C@@H]1CCC[C@@H]2CCCCC[C@H]21 | 0.0 |
| CN(c1ccccc1)[C@@H]1CCC[C@@H]2CCCCC[C@@H]21 | 1.9 |
| CN(c1ccccc1)[C@@H]1CCC[C@H]2CCCCC[C@H]21 | 0.8 |
| CN(c1ccccc1)[C@@H]1CCC[C@H]2CCCCC[C@@H]21 | 5.2 |

### C9H20OSi (±0.5 kcal/mol)

| isomer | relative enthalpy (kcal/mol) |
| --- | --- |
| COC[C@@H]1CC[C@H]1[Si](C)(C)C | 38.1 |
| C[Si](C)(C)[C@@H]1CCCCOC1 | 19.5 |
| C=C(C)C[C@@H](CO)[Si](C)(C)C | 22.6 |
| CCC[C@@H](CC=O)[Si](C)(C)C | 14.2 |
| CC(C)CC(=O)C[Si](C)(C)C | 0.0 |
| CO[C@@H]1CC[C@H]([Si](C)(C)C)C1 | 18.4 |
| CO[C@@H]1CCC[C@@H]1[Si](C)(C)C | 17.8 |
| C[Si](C)(C)[C@H]1CC[C@H](O)CC1 | 3.5 |
| CC(C)[C@@H](O)/C=C/[Si](C)(C)C | 18.7 |
| CC(C)[C@@H](C=O)C[Si](C)(C)C | 10.5 |
| C[Si](C)(C)COCC1CCC1 | 40.1 |
| C[Si](C)(C)[C@@H](O)CC1CCC1 | 31.8 |